## Conformers of COCO[SiH2]c1ccc(F)cc1, computed (isolated molecules, atoms numbered as in the SMILES, hydrogens last, machine-learned potential, ±0.004 eV)

conformer: shape, relative energy (eV)
- 1: C1-O2-C3-O4 70°; O2-C3-O4-Si5 56°; C3-O4-Si5-C6 -85°; O4-Si5-C6-C7 -96°, 0.000
- 2: C1-O2-C3-O4 -69°; O2-C3-O4-Si5 -60°; C3-O4-Si5-C6 86°; O4-Si5-C6-C7 102°, 0.001
- 3: C1-O2-C3-O4 71°; O2-C3-O4-Si5 50°; C3-O4-Si5-C6 46°; O4-Si5-C6-C7 100°, 0.008
- 4: C1-O2-C3-O4 -69°; O2-C3-O4-Si5 -56°; C3-O4-Si5-C6 -161°; O4-Si5-C6-C7 -156°, 0.048
- 5: C1-O2-C3-O4 69°; O2-C3-O4-Si5 52°; C3-O4-Si5-C6 163°; O4-Si5-C6-C7 48°, 0.076